Conformers (computed, isolated molecules, atoms numbered as in the SMILES, hydrogens last, machine-learned potential, ±0.1 kcal/mol):

C1=C[C@H]([C@@H]2CO2)C1:

conformer: shape, ΔE (kcal/mol)
- 1: C2-C3-C4-C5 156°, 0.00
- 2: C2-C3-C4-C5 28°, 0.44
- 3: C2-C3-C4-C5 -75°, 0.85

15
C1=C[C@H]([C@@H]2CO2)C1 conformer 1, 0.00 kcal/mol
C 0.84 -0.60 1.93
C 0.06 -1.31 1.12
C -0.39 -0.11 0.31
C 0.03 -0.10 -1.13
C -0.72 0.66 -2.13
O -0.85 -0.76 -2.04
C 0.54 0.72 1.26
H 1.48 -0.85 2.77
H -0.19 -2.36 1.05
H -1.45 0.13 0.39
H 1.08 -0.30 -1.31
H -0.21 1.01 -3.02
H -1.59 1.22 -1.82
H 0.01 1.46 1.87
H 1.38 1.21 0.76

15
C1=C[C@H]([C@@H]2CO2)C1 conformer 2, 0.44 kcal/mol
C 1.58 1.20 0.11
C 1.32 0.04 -0.51
C 0.31 -0.40 0.53
C -1.12 -0.60 0.11
C -1.48 -0.98 -1.26
O -1.65 0.37 -0.80
C 0.60 0.97 1.24
H 2.26 2.02 -0.11
H 1.69 -0.43 -1.40
H 0.62 -1.26 1.12
H -1.81 -0.86 0.90
H -0.70 -1.11 -1.99
H -2.41 -1.51 -1.44
H 1.03 0.89 2.24
H -0.25 1.64 1.25

15
C1=C[C@H]([C@@H]2CO2)C1 conformer 3, 0.85 kcal/mol
C 1.79 0.05 -0.72
C 1.16 1.13 -0.23
C -0.22 0.61 -0.57
C -1.15 0.40 0.59
C -1.04 -0.72 1.51
O -2.06 -0.71 0.50
C 0.52 -0.64 -1.15
H 2.83 -0.22 -0.80
H 1.50 2.05 0.23
H -0.74 1.18 -1.34
H -1.61 1.30 0.97
H -1.40 -0.61 2.52
H -0.26 -1.46 1.37
H 0.39 -0.77 -2.22
H 0.28 -1.58 -0.66

C1=C[C@H](Oc2ccccc2)C1:

- 1: C2-C3-O4-C5 -174°; C3-O4-C5-C6 4°, 0.00
- 2: C2-C3-O4-C5 75°; C3-O4-C5-C6 0°, 0.33
- 3: C2-C3-O4-C5 -51°; C3-O4-C5-C6 -104°, 2.83

C1=C[C@H](c2cccs2)C1:

- 1: C2-C3-C4-C5 142°, 0.00
- 2: C2-C3-C4-C5 -148°, 1.46

17
C1=C[C@H](c2cccs2)C1 conformer 1, 0.00 kcal/mol
C -1.66 -1.81 -1.16
C -0.54 -1.26 -1.66
C -0.68 0.03 -0.87
C 0.41 0.37 0.09
C 0.94 1.61 0.36
C 1.94 1.57 1.37
C 2.16 0.31 1.84
S 1.15 -0.84 1.06
C -1.99 -0.62 -0.28
H -2.16 -2.75 -1.32
H 0.21 -1.60 -2.36
H -0.89 0.91 -1.49
H 0.61 2.50 -0.15
H 2.48 2.44 1.72
H 2.86 -0.01 2.59
H -1.93 -0.79 0.79
H -2.91 -0.08 -0.52

17
C1=C[C@H](c2cccs2)C1 conformer 2, 1.46 kcal/mol
C 2.39 1.15 0.40
C 1.38 1.67 -0.30
C 0.83 0.31 -0.72
C -0.55 -0.05 -0.29
C -1.05 -1.29 0.01
C -2.44 -1.27 0.34
C -2.96 -0.01 0.29
S -1.78 1.15 -0.15
C 2.01 -0.29 0.13
H 3.20 1.59 0.96
H 1.05 2.67 -0.52
H 0.96 0.11 -1.79
H -0.45 -2.18 -0.01
H -3.01 -2.14 0.60
H -3.97 0.30 0.50
H 1.67 -0.85 1.00
H 2.73 -0.88 -0.43

C=C(C)C1=C[C@H](C2CCC2)C1:

- 1: C1-C2-C4-C5 -179°; C5-C6-C7-C8 -176°, 0.00
- 2: C1-C2-C4-C5 -180°; C5-C6-C7-C8 -53°, 0.22
- 3: C1-C2-C4-C5 1°; C5-C6-C7-C8 -176°, 3.15
- 4: C1-C2-C4-C5 0°; C5-C6-C7-C8 -160°, 3.40

C=C(C)C1=C[C@H](S)C1:

- 1: C1-C2-C4-C5 -180°; C5-C6-S7-H16 -47°, 0.00
- 2: C1-C2-C4-C5 -179°; C5-C6-S7-H16 -180°, 0.68
- 3: C1-C2-C4-C5 180°; C5-C6-S7-H16 73°, 0.84
- 4: C1-C2-C4-C5 0°; C5-C6-S7-H16 -46°, 3.14
- 5: C1-C2-C4-C5 -1°; C5-C6-S7-H16 180°, 3.78

18
C=C(C)C1=C[C@H](S)C1 conformer 1, 0.00 kcal/mol
C -1.05 -0.96 -1.86
C -0.87 -0.88 -0.53
C -1.72 -1.63 0.45
C 0.18 -0.04 0.01
C 0.61 0.24 1.26
C 1.72 1.14 0.79
S 1.73 2.85 1.36
C 1.22 0.84 -0.66
H -1.83 -1.57 -2.28
H -0.42 -0.40 -2.54
H -1.11 -2.31 1.05
H -2.20 -0.94 1.15
H -2.49 -2.21 -0.05
H 0.29 -0.05 2.25
H 2.73 0.77 0.99
H 0.44 3.08 1.11
H 0.83 1.72 -1.17
H 1.94 0.33 -1.31

18
C=C(C)C1=C[C@H](S)C1 conformer 2, 0.68 kcal/mol
C 0.15 -1.74 -1.62
C 0.64 -1.16 -0.52
C 1.80 -1.72 0.25
C 0.05 0.07 -0.02
C 0.32 0.88 1.02
C -0.78 1.86 0.67
S -2.02 2.01 1.97
C -1.10 0.91 -0.53
H -0.69 -1.31 -2.15
H 0.57 -2.66 -2.01
H 2.62 -1.00 0.30
H 1.50 -1.94 1.28
H 2.17 -2.64 -0.20
H 1.04 0.87 1.82
H -0.43 2.85 0.38
H -2.80 2.91 1.35
H -0.96 1.36 -1.52
H -2.09 0.45 -0.47

18
C=C(C)C1=C[C@H](S)C1 conformer 3, 0.84 kcal/mol
C 1.89 1.49 -0.23
C 1.31 0.41 0.32
C 2.04 -0.52 1.23
C -0.07 0.11 0.03
C -0.92 -0.87 0.41
C -2.08 -0.32 -0.37
S -2.70 -1.30 -1.77
C -1.10 0.80 -0.85
H 1.34 2.14 -0.89
H 2.93 1.74 -0.04
H 1.54 -0.59 2.20
H 2.07 -1.53 0.82
H 3.07 -0.19 1.40
H -0.83 -1.75 1.04
H -2.92 0.05 0.22
H -3.30 -2.25 -1.04
H -1.38 1.81 -0.55
H -0.88 0.77 -1.91

18
C=C(C)C1=C[C@H](S)C1 conformer 4, 3.14 kcal/mol
C -0.05 2.33 -0.77
C -0.57 1.22 -0.24
C -2.03 1.08 0.05
C 0.27 0.07 0.09
C 1.58 -0.24 -0.01
C 1.42 -1.60 0.62
S 1.93 -3.04 -0.34
C -0.10 -1.27 0.71
H 1.01 2.42 -0.97
H -0.67 3.18 -1.02
H -2.58 1.97 -0.25
H -2.20 0.91 1.11
H -2.45 0.22 -0.48
H 2.45 0.28 -0.39
H 1.90 -1.72 1.59
H 1.34 -2.66 -1.48
H -0.72 -1.92 0.09
H -0.51 -1.24 1.72

C=C(C)C1=C[C@H](c2ccccc2)C1:

- 1: C1-C2-C4-C5 179°; C5-C6-C7-C8 142°, 0.00
- 2: C1-C2-C4-C5 1°; C5-C6-C7-C8 142°, 3.14